Relaxed molecules, computed positions (pm). Atoms in the order of the SMILES, hydrogens last

C1: at (-20.6, 154.5, 331.2)
C2: at (-30.3, 124.3, 200.9)
C3: at (32.3, 4.2, 148.5)
C4: at (32.7, -42.6, 21.4)
Si5: at (120.8, -202.3, -18.7)
C6: at (-36.2, 29.2, -88.7)
O7: at (-96.1, 133.9, -84.2)
O8: at (-22.7, -41.6, -203.0)
C9: at (-84.9, 17.3, -317.5)
H10: at (33.9, 90.5, 399.4)
H11: at (-66.6, 243.2, 372.1)
H12: at (-84.3, 188.0, 132.7)
H13: at (85.2, -54.9, 222.9)
H14: at (27.4, -304.3, -69.5)
H15: at (228.1, -181.5, -117.7)
H16: at (180.4, -250.0, 107.9)
H17: at (-63.1, -49.5, -400.0)
H18: at (-192.2, 25.4, -301.9)
H19: at (-43.9, 116.2, -335.9)

Bonds of each atom but hydrogen, with their lengths:
C1: C2 134.1, H10 108.2, H11 108.0
C2: C1 134.1, C3 145.2, H12 107.8
C3: C2 145.2, C4 135.4, H13 108.8
C4: C3 135.4, Si5 186.7, C6 148.4
Si5: C4 186.7, H14 147.3, H15 147.5, H16 147.8
C6: C4 148.4, O7 120.7, O8 135.1
O7: C6 120.7
O8: C6 135.1, C9 143.0
C9: O8 143.0, H17 108.4, H18 108.7, H19 108.6

Double bonds: C1=C2, C3=C4, C6=O7

C3=C4 E: C2 and Si5 on opposite sides

SMILES: C=C/C=C(/[SiH3])C(=O)OC

---

C1: at (23.8, 386.7, -25.7)
S2: at (135.1, 268.6, -102.3)
O3: at (211.0, 204.6, 8.3)
C4: at (7.1, 151.9, -153.7)
C5: at (67.0, 29.4, -222.1)
C6: at (139.3, -65.6, -126.5)
Cl7: at (203.7, -202.2, -224.2)
C8: at (50.2, -116.9, -16.8)
C9: at (68.9, -70.0, 113.2)
C10: at (-15.2, -111.5, 215.8)
C11: at (-117.8, -199.4, 185.8)
N12: at (-207.5, -243.3, 293.4)
O13: at (-183.8, -203.8, 406.6)
O14: at (-300.6, -316.5, 263.1)
C15: at (-139.0, -247.7, 57.4)
C16: at (-53.9, -205.8, -43.8)
H17: at (-33.9, 335.9, 51.2)
H18: at (-40.9, 430.4, -101.6)
H19: at (86.3, 463.6, 18.9)
H20: at (-57.3, 206.0, -223.2)
H21: at (-50.5, 125.0, -65.0)
H22: at (-13.3, -25.9, -271.0)
H23: at (136.8, 60.3, -300.1)
H24: at (225.9, -16.8, -83.0)
H25: at (148.2, 0.7, 133.1)
H26: at (-2.2, -76.7, 317.2)
H27: at (-219.8, -316.5, 38.9)
H28: at (-67.2, -244.3, -144.0)

Bonds of each atom but hydrogen, with their lengths:
C1: S2 179.5, H17 108.7, H18 108.9, H19 108.7
S2: C1 179.5, O3 148.6, C4 180.7
O3: S2 148.6
C4: S2 180.7, C5 152.6, H20 109.1, H21 109.1
C5: C4 152.6, C6 152.9, H22 109.1, H23 109.1
C6: C5 152.9, Cl7 179.9, C8 150.3, H24 108.5
Cl7: C6 179.9
C8: C6 150.3, C9 139.5, C16 139.5
C9: C8 139.5, C10 139.0, H25 108.1
C10: C9 139.0, C11 138.4, H26 108.0
C11: C10 138.4, N12 146.8, C15 138.8
N12: C11 146.8, O13 122.2, O14 122.2
O13: N12 122.2
O14: N12 122.2
C15: C11 138.8, C16 138.7, H27 107.7
C16: C8 139.5, C15 138.7, H28 108.2

Double bonds: S2=O3, N12=O13
Aromatic bonds: C8:C9, C8:C16, C9:C10, C10:C11, C11:C15, C15:C16

C6 [C@H]: H24, Cl7, C8 anticlockwise seen from C5

SMILES: C[S@@](=O)CC[C@H](Cl)c1ccc([N+](=O)[O-])cc1

---

C1: at (-309.8, 208.0, 264.1)
C2: at (-218.7, 202.5, 143.7)
O3: at (-178.6, 305.3, 91.0)
C4: at (-182.1, 68.9, 97.0)
C5: at (-97.4, 57.6, -8.4)
N6: at (-55.3, -55.9, -67.5)
C7: at (-96.2, -183.3, -13.4)
C8: at (56.8, -53.9, -159.5)
C9: at (190.5, -92.9, -96.2)
C10: at (298.8, -91.4, -203.2)
C11: at (225.8, -0.6, 19.5)
H12: at (-261.8, 159.3, 349.2)
H13: at (-332.0, 311.3, 288.7)
H14: at (-402.2, 153.9, 243.8)
H15: at (-222.1, -17.1, 148.8)
H16: at (-59.8, 149.5, -51.9)
H17: at (-204.6, -186.0, -3.2)
H18: at (-65.6, -262.5, -81.4)
H19: at (-51.9, -202.1, 84.9)
H20: at (64.2, 47.0, -200.2)
H21: at (34.8, -121.4, -242.6)
H22: at (181.1, -195.0, -58.1)
H23: at (395.0, -121.0, -161.4)
H24: at (275.2, -159.2, -285.3)
H25: at (310.1, 9.0, -244.6)
H26: at (320.8, -29.6, 64.2)
H27: at (235.2, 102.5, -15.2)
H28: at (149.7, -2.5, 97.5)

Bonds of each atom but hydrogen, with their lengths:
C1: C2 151.1, H12 109.2, H13 108.5, H14 109.0
C2: C1 151.1, O3 122.3, C4 146.2
O3: C2 122.3
C4: C2 146.2, C5 135.7, H15 108.1
C5: C4 135.7, N6 134.7, H16 108.4
N6: C5 134.7, C7 144.3, C8 145.0
C7: N6 144.3, H17 108.9, H18 108.8, H19 109.4
C8: N6 145.0, C9 153.0, H20 109.1, H21 109.3
C9: C8 153.0, C10 152.3, C11 152.2, H22 109.4
C10: C9 152.3, H23 109.0, H24 109.1, H25 109.2
C11: C9 152.2, H26 108.9, H27 109.2, H28 109.0

Double bonds: C2=O3, C4=C5

C4=C5 E: C2 and N6 on opposite sides

SMILES: CC(=O)/C=C/N(C)CC(C)C

---

C1: at (-409.8, 122.0, 114.5)
C2: at (-287.9, 65.8, 57.6)
C3: at (-187.8, 18.7, 9.8)
C4: at (-64.0, -35.3, -47.4)
N5: at (-61.9, -180.7, -37.2)
C6: at (-53.9, 10.5, -188.7)
N7: at (-44.3, 43.0, -299.3)
C8: at (57.1, 17.5, 32.4)
N9: at (181.4, -39.3, -16.7)
C10: at (264.3, -90.1, 91.4)
C11: at (256.7, 54.8, -98.6)
H12: at (-387.5, 178.2, 205.1)
H13: at (-480.2, 43.0, 139.8)
H14: at (-457.5, 189.1, 43.4)
H15: at (26.8, -212.2, -74.9)
H16: at (-136.8, -221.0, -92.0)
H17: at (39.2, -14.1, 135.1)
H18: at (57.1, 126.9, 29.8)
H19: at (353.1, -137.2, 49.4)
H20: at (209.2, -164.9, 148.1)
H21: at (297.1, -10.8, 160.2)
H22: at (343.1, 4.3, -141.2)
H23: at (195.0, 91.2, -180.3)
H24: at (292.1, 140.8, -40.0)

Bonds of each atom but hydrogen, with their lengths:
C1: C2 145.8, H12 108.9, H13 108.8, H14 108.8
C2: C1 145.8, C3 120.5
C3: C2 120.5, C4 146.7
C4: C3 146.7, N5 145.8, C6 148.9, C8 154.3
N5: C4 145.8, H15 101.4, H16 101.2
C6: C4 148.9, N7 115.7
N7: C6 115.7
C8: C4 154.3, N9 145.2, H17 108.9, H18 109.4
N9: C8 145.2, C10 145.4, C11 145.7
C10: N9 145.4, H19 108.9, H20 108.8, H21 110.0
C11: N9 145.7, H22 108.8, H23 108.7, H24 109.9

Triple bonds: C2#C3, C6#N7

SMILES: CC#C[C@@](N)(C#N)CN(C)C